**Computed electron affinities of radicals (isolated molecules, 298.15 K, machine-learned potential, ±2 kJ/mol)**

radical: anion | electron affinity (kJ/mol)
CC(=O)OCNC(=O)OCC[NH]: CC(=O)OCNC(=O)OCC[NH-] | 99.7
CC(=O)OCOC(=O)N[CH]C#N: CC(=O)OCOC(=O)N[CH-]C#N | 161.8
[CH2]C(=O)OCOC(=O)NCC(C)(C)C: [CH2-]C(=O)OCOC(=O)NCC(C)(C)C | 209.8
[CH2]C(=O)OCNC(=O)OCCN: [CH2-]C(=O)OCNC(=O)OCCN | 212.6
[CH2]C(=O)OCOC(=O)NCBr: [CH2-]C(=O)OCOC(=O)NCBr | 220.1
[CH2]C(=O)OCNC(=O)OCOC(C)=O: [CH2-]C(=O)OCNC(=O)OCOC(C)=O | 221.4
[CH2]C(=O)OCNC(=O)OCCl: [CH2-]C(=O)OCNC(=O)OCCl | 222.0
CC(=O)OCNC(=O)OCC[O]: CC(=O)OCNC(=O)OCC[O-] | 225.3
[CH2]C(=O)OCOC(=O)NCOC(C)=O: [CH2-]C(=O)OCOC(=O)NCOC(C)=O | 231.0
[CH2]C(=O)OCNC(=O)OCCO: [CH2-]C(=O)OCNC(=O)OCCO | 232.0
[CH2]C(=O)OCOC(=O)NCC#N: [CH2-]C(=O)OCOC(=O)NCC#N | 240.2
[CH2]C(=O)OCOC(=O)NCC(F)(F)F: [CH2-]C(=O)OCOC(=O)NCC(F)(F)F | 259.7
CC(=O)OCOC(=O)[N]CC(C)(C)C: CC(=O)OCOC(=O)[N-]CC(C)(C)C | 294.1
CC(=O)OC[N]C(=O)OCCN: CC(=O)OC[N-]C(=O)OCCN | 301.8
CC(=O)OC[N]C(=O)OCOC(C)=O: CC(=O)OC[N-]C(=O)OCOC(C)=O | 331.0
CC(=O)OC[N]C(=O)OCCO: CC(=O)OC[N-]C(=O)OCCO | 337.0
CC(=O)OC[N]C(=O)OCCl: CC(=O)OC[N-]C(=O)OCCl | 339.3
CC(=O)OCOC(=O)[N]CC(F)(F)F: CC(=O)OCOC(=O)[N-]CC(F)(F)F | 346.1
CC(=O)OCOC(=O)[N]CC#N: CC(=O)OCOC(=O)[N-]CC#N | 353.3